**Isomers of C3H6O2, calculated (isolated molecules, 298.15 K, from a machine-learned potential, ±0.6 kJ/mol)**

isomer,relative enthalpy (kJ/mol)
CO/C=C/O,16
CO/C=C\O,0